Distorted molecules, calculated positions (Å), relaxed positions (Å), forces (eV/Å, ±0.009) and work on the way back, half of force times distance (eV). Atoms in the order of the SMILES, hydrogens last

C=C/C=C(\CF)C(=O)CC(=O)O

atom x y z x0 y0 z0 Fx Fy Fz work
C1 0.86 -0.01 -3.11 0.88 0.02 -3.13 0.72 -0.97 0.78 -0.02
C2 0.10 0.70 -2.21 0.26 0.73 -2.18 4.63 -3.94 1.75 0.34
C3 0.39 0.29 -0.75 0.33 0.32 -0.79 -2.32 1.24 -1.77 0.12
C4 -0.26 0.98 0.24 -0.23 0.90 0.29 4.36 -7.37 1.06 0.39
C5 -1.10 2.04 0.41 -1.10 2.12 0.33 -3.93 4.86 -2.82 0.31
F6 -1.70 2.40 -1.04 -1.62 2.43 -0.91 1.28 -0.23 3.07 0.25
C7 0.02 0.34 1.64 0.03 0.35 1.64 1.28 -1.59 -5.21 0.00
O8 -0.36 0.92 2.55 -0.35 0.96 2.63 -1.64 2.32 5.09 0.24
C9 0.78 -1.03 1.79 0.79 -0.96 1.81 3.16 4.27 2.69 0.19
C10 0.05 -2.13 1.25 0.08 -2.14 1.19 3.38 -2.87 -4.01 0.19
O11 0.55 -2.83 0.38 0.55 -2.89 0.38 0.20 0.08 0.04 0.00
O12 -1.12 -2.35 1.64 -1.17 -2.26 1.67 -4.34 0.92 3.03 0.20
H13 1.62 -0.89 -2.88 1.44 -0.87 -2.88 -2.13 1.91 -0.08 0.21
H14 0.84 0.26 -4.14 0.85 0.32 -4.17 -0.01 0.16 -0.71 0.02
H15 -0.26 1.63 -2.44 -0.30 1.62 -2.44 -1.45 1.53 -0.44 0.02
H16 0.99 -0.67 -0.58 0.93 -0.57 -0.63 -1.00 1.90 -0.24 0.13
H17 -0.49 2.89 0.76 -0.53 2.98 0.68 -1.03 -0.03 -0.36 0.03
H18 -2.07 1.95 0.97 -1.93 1.96 1.02 1.39 -0.25 -0.35 0.09
H19 0.84 -1.00 2.96 0.87 -1.12 2.88 0.08 -0.64 -2.12 0.12
H20 1.91 -0.87 1.33 1.78 -0.90 1.38 -3.08 -0.93 1.17 0.24
H21 -1.59 -3.07 1.23 -1.56 -3.02 1.23 0.46 -0.37 -0.56 0.00

Sum of the work: 3.06 eV. Energy above the relaxed shape: 3.14 eV

CC(=O)C(=S)CC(=O)O

atom x y z x0 y0 z0 Fx Fy Fz work
C1 -2.18 -0.82 -0.62 -2.20 -0.80 -0.61 -0.03 0.88 1.24 0.02
C2 -0.69 -0.94 -0.49 -0.71 -0.96 -0.48 0.88 -0.95 -1.50 -0.01
O3 0.06 -1.35 -1.40 0.00 -1.35 -1.38 -1.55 0.90 1.81 0.06
C4 -0.07 -0.61 0.85 -0.06 -0.62 0.84 2.22 0.43 -2.39 0.02
S5 -0.73 -0.94 2.22 -0.76 -0.94 2.25 -1.35 -0.55 2.34 0.06
C6 1.35 -0.06 0.72 1.32 -0.04 0.70 -0.79 -0.75 -2.24 0.03
C7 1.25 1.26 -0.01 1.26 1.28 -0.02 1.61 0.37 0.59 0.01
O8 0.24 1.80 -0.38 0.25 1.79 -0.43 0.35 -0.10 -0.13 0.01
O9 2.52 1.84 -0.12 2.48 1.83 -0.15 -1.63 -1.62 0.43 0.03
H10 -2.48 -1.05 -1.61 -2.50 -1.07 -1.61 -0.30 -0.37 -0.94 0.01
H11 -2.73 -1.40 0.13 -2.71 -1.41 0.13 0.39 -0.08 -0.33 0.00
H12 -2.47 0.22 -0.39 -2.46 0.24 -0.41 0.28 -0.38 -0.20 0.00
H13 1.77 0.08 1.67 1.79 0.10 1.68 0.66 0.14 1.04 0.01
H14 1.98 -0.77 0.08 1.94 -0.71 0.11 -0.75 0.86 0.90 0.05
H15 2.36 2.64 -0.58 2.35 2.67 -0.61 0.01 1.22 -0.62 0.03

Sum of the work: 0.33 eV. Energy above the relaxed shape: 0.34 eV

C=C(CO/C=C\Br)c1ccc(C(F)(F)F)cc1

atom x y z x0 y0 z0 Fx Fy Fz work
C1 -1.09 2.38 1.00 -1.12 2.34 1.06 -2.74 -2.89 0.47 0.11
C2 -1.10 1.01 0.88 -1.09 1.01 0.87 1.47 1.42 -0.22 0.01
C3 -2.38 0.24 0.90 -2.39 0.24 0.89 -0.80 0.23 0.31 0.00
O4 -2.75 -0.26 -0.42 -2.75 -0.27 -0.40 0.28 -0.30 1.35 0.01
C5 -3.10 0.68 -1.29 -3.09 0.68 -1.30 0.33 -0.71 -2.11 0.01
C6 -3.08 0.47 -2.63 -3.06 0.46 -2.62 0.40 -0.87 2.00 0.02
Br7 -2.49 -1.19 -3.35 -2.49 -1.17 -3.35 -0.24 0.62 0.17 0.01
C8 0.20 0.26 0.67 0.17 0.28 0.64 -1.43 1.11 0.28 0.03
C9 1.36 0.71 1.32 1.35 0.69 1.28 0.34 -1.47 -1.23 0.04
C10 2.57 0.01 1.05 2.55 0.02 1.06 -1.87 0.70 0.48 0.02
C11 2.60 -1.10 0.21 2.58 -1.07 0.20 -0.58 0.46 -0.51 0.02
C12 3.89 -1.84 -0.03 3.86 -1.82 -0.01 -1.37 0.35 1.09 0.03
F13 3.91 -2.90 0.78 3.92 -2.92 0.77 0.35 -0.57 -0.01 0.01
F14 4.93 -1.09 0.30 4.94 -1.08 0.29 0.53 0.09 -0.35 0.00
F15 4.01 -2.27 -1.28 3.99 -2.24 -1.27 0.31 -0.02 -0.31 0.00
C16 1.41 -1.51 -0.41 1.42 -1.50 -0.43 0.04 -0.14 -0.24 0.00
C17 0.20 -0.82 -0.20 0.22 -0.83 -0.21 1.82 -0.90 0.04 0.02
H18 -2.05 2.86 1.23 -2.05 2.85 1.26 0.44 0.05 -0.24 0.00
H19 -0.24 2.96 1.00 -0.22 2.93 1.03 1.76 1.07 -0.15 0.00
H20 -3.20 0.87 1.32 -3.19 0.87 1.27 0.48 -0.44 -0.50 0.01
H21 -2.29 -0.64 1.55 -2.30 -0.65 1.52 -0.03 0.10 -0.42 0.01
H22 -3.39 1.63 -0.91 -3.41 1.63 -0.92 -0.31 0.83 0.32 0.00
H23 -3.40 1.22 -3.28 -3.39 1.20 -3.32 -0.31 0.65 -0.97 0.01
H24 1.31 1.56 1.97 1.31 1.52 1.97 0.19 -0.13 0.05 0.00
H25 3.40 0.35 1.58 3.44 0.35 1.56 1.48 0.24 0.44 0.03
H26 1.48 -2.36 -1.09 1.46 -2.34 -1.10 -0.30 0.36 0.22 0.01
H27 -0.68 -1.17 -0.73 -0.67 -1.17 -0.72 -0.24 0.16 0.06 0.00

Sum of the work: 0.41 eV. Energy above the relaxed shape: 0.45 eV